**Calculated isomers (gas phase, 298.15 K)**

C5H8O4S2 (±0.2 kcal/mol):

| isomer | enthalpy above the lowest of these (kcal/mol) |
| --- | --- |
| CS(=O)(=O)[C@@H]1C[C@@H](S)OC1=O | 0.0 |
| CS(=O)(=O)[C@@H]1C[C@H](S)OC1=O | 0.2 |

C8H12O2S (±0.2 kcal/mol):

| isomer | enthalpy above the lowest of these (kcal/mol) |
| --- | --- |
| C=C[C@@H](C)S/C=C/C(=O)OC | 0.0 |
| C=C[C@@H](C)S/C=C\C(=O)OC | 0.1 |

C11H20O (±0.2 kcal/mol):

| isomer | enthalpy above the lowest of these (kcal/mol) |
| --- | --- |
| C1CC[C@@H]2CCOCCC[C@H]2C1 | 0.0 |
| C1CC[C@@H]2CCOCCC[C@@H]2C1 | 0.7 |

C9H17NO (±0.5 kcal/mol):

| isomer | enthalpy above the lowest of these (kcal/mol) |
| --- | --- |
| C=C[C@@H](OC(C)=N)C(C)(C)C | 0.0 |
| C=C(N)CO/C=C/C(C)(C)C | 14.6 |
| C=C[C@@H](OC/C=C\N)C(C)C | 19.9 |
| C=C[C@@H](CN)C[C@@H](C=C)CO | 21.5 |
| C=C[C@@H](N)OC/C=C/C(C)C | 21.5 |

C7H12N2O2 (±0.5 kcal/mol):

| isomer | enthalpy above the lowest of these (kcal/mol) |
| --- | --- |
| CC(=O)N[C@@H]1C[C@]1(C)C(N)=O | 0.0 |
| CC(=O)N1CCN(C=O)CC1 | 0.7 |
| CC(C)[C@@H](N)C(=O)OCC#N | 14.4 |
| CO/C(CCCO)=N/CC#N | 35.0 |
| COc1nc(C)c(N(C)C)o1 | 35.9 |
| C=C(C)/C=N/OC(=O)CCN | 52.7 |

C4H11NS (±0.3 kcal/mol):

| isomer | enthalpy above the lowest of these (kcal/mol) |
| --- | --- |
| C[C@@H](S)CCN | 0.0 |
| NCCCCS | 2.5 |